**Calculated conformers (isolated molecules, atoms numbered as in the SMILES, hydrogens last, from a machine-learned potential, ±0.1 kcal/mol)**

O/N=C(\CC(F)F)C1CC1:

conformer	shape	ΔE (kcal/mol)
1	H11-O1-N2-C3 -179°; N2-C3-C4-C5 -79°; C3-C4-C5-F6 -180°; N2-C3-C8-C9 -8°	0.00
2	H11-O1-N2-C3 -177°; N2-C3-C4-C5 -76°; C3-C4-C5-F6 180°; N2-C3-C8-C9 78°	0.20
3	H11-O1-N2-C3 180°; N2-C3-C4-C5 -120°; C3-C4-C5-F6 -180°; N2-C3-C8-C9 78°	1.54
4	H11-O1-N2-C3 178°; N2-C3-C4-C5 104°; C3-C4-C5-F6 -50°; N2-C3-C8-C9 -1°	2.18
5	H11-O1-N2-C3 180°; N2-C3-C4-C5 116°; C3-C4-C5-F6 -172°; N2-C3-C8-C9 -122°	4.16

CP(C)CC(=O)[C@H](NN)[P@@](C)c1nonc1P(C)C:

conformer	shape	ΔE (kcal/mol)
1	C1-P2-C4-C5 -77°; P2-C4-C5-O6 -81°; C4-C5-C7-N8 -148°; C5-C7-N8-N9 62°; C7-N8-N9-H30 156°	0.00
2	C1-P2-C4-C5 164°; P2-C4-C5-O6 -110°; C4-C5-C7-N8 -158°; C5-C7-N8-N9 59°; C7-N8-N9-H30 -87°	1.15
3	C1-P2-C4-C5 176°; P2-C4-C5-O6 -15°; C4-C5-C7-N8 -138°; C5-C7-N8-N9 61°; C7-N8-N9-H30 154°	1.54
4	C1-P2-C4-C5 52°; P2-C4-C5-O6 -81°; C4-C5-C7-N8 -163°; C5-C7-N8-N9 98°; C7-N8-N9-H30 -164°; hydrogen bond N8-H···O6 2.13 Å	3.75
5	C1-P2-C4-C5 46°; P2-C4-C5-O6 17°; C4-C5-C7-N8 -131°; C5-C7-N8-N9 59°; C7-N8-N9-H30 153°	4.02

N#C[C@H](CO)C[N+](=O)[O-]:

conformer	shape	ΔE (kcal/mol)
1	C2-C3-C4-O5 -177°; C3-C4-O5-H13 86°; C2-C3-C6-N7 70°; C3-C6-N7-O8 -99°; hydrogen bond O5-H···O9 2.20 Å	0.00
2	C2-C3-C4-O5 -170°; C3-C4-O5-H13 -67°; C2-C3-C6-N7 -161°; C3-C6-N7-O8 -155°	0.51
3	C2-C3-C4-O5 61°; C3-C4-O5-H13 -71°; C2-C3-C6-N7 -175°; C3-C6-N7-O8 -132°	0.70
4	C2-C3-C4-O5 177°; C3-C4-O5-H13 -180°; C2-C3-C6-N7 -66°; C3-C6-N7-O8 157°	0.80
5	C2-C3-C4-O5 -179°; C3-C4-O5-H13 171°; C2-C3-C6-N7 -159°; C3-C6-N7-O8 -139°	1.41

CC(=O)COCOCNC(C)=O:

conformer	shape	ΔE (kcal/mol)
1	C1-C2-C4-O5 -178°; C2-C4-O5-C6 81°; C4-O5-C6-O7 -171°; O5-C6-O7-C8 58°; C6-O7-C8-N9 48°; hydrogen bond N9-H···O3 2.04 Å	0.00
2	C1-C2-C4-O5 -6°; C2-C4-O5-C6 -179°; C4-O5-C6-O7 -67°; O5-C6-O7-C8 -71°; C6-O7-C8-N9 -77°	0.16
3	C1-C2-C4-O5 174°; C2-C4-O5-C6 77°; C4-O5-C6-O7 69°; O5-C6-O7-C8 73°; C6-O7-C8-N9 81°	1.06
4	C1-C2-C4-O5 11°; C2-C4-O5-C6 -177°; C4-O5-C6-O7 69°; O5-C6-O7-C8 -169°; C6-O7-C8-N9 -75°	1.68
5	C1-C2-C4-O5 -176°; C2-C4-O5-C6 -77°; C4-O5-C6-O7 -71°; O5-C6-O7-C8 -70°; C6-O7-C8-N9 178°	2.72

O=[N+]([O-])[C@H]1CC[C@H](Cl)[C@H]1CCO:

conformer	shape	ΔE (kcal/mol)
1	O1-N2-C4-C5 144°; C7-C9-C10-C11 -175°; C9-C10-C11-O12 55°; C10-C11-O12-H24 68°	0.00
2	O1-N2-C4-C5 -51°; C7-C9-C10-C11 -61°; C9-C10-C11-O12 -58°; C10-C11-O12-H24 88°	0.34
3	O1-N2-C4-C5 146°; C7-C9-C10-C11 -173°; C9-C10-C11-O12 178°; C10-C11-O12-H24 71°	1.27
4	O1-N2-C4-C5 -46°; C7-C9-C10-C11 -72°; C9-C10-C11-O12 -61°; C10-C11-O12-H24 166°	1.36
5	O1-N2-C4-C5 -40°; C7-C9-C10-C11 -175°; C9-C10-C11-O12 175°; C10-C11-O12-H24 171°	1.62

O=[N+]([O-])[C@H]1CC[C@@H](Cl)[C@H]1CCO:

conformer	shape	ΔE (kcal/mol)
1	O1-N2-C4-C5 -34°; C7-C9-C10-C11 -57°; C9-C10-C11-O12 -56°; C10-C11-O12-H24 -175°	0.00
2	O1-N2-C4-C5 -13°; C7-C9-C10-C11 -162°; C9-C10-C11-O12 -56°; C10-C11-O12-H24 -45°; hydrogen bond O12-H···O3 2.09 Å	0.17
3	O1-N2-C4-C5 -37°; C7-C9-C10-C11 -68°; C9-C10-C11-O12 58°; C10-C11-O12-H24 52°	0.38
4	O1-N2-C4-C5 167°; C7-C9-C10-C11 -171°; C9-C10-C11-O12 54°; C10-C11-O12-H24 177°	1.08